Conformers, computed (gas phase, atoms numbered as in the SMILES, hydrogens last, ±0.1 kcal/mol)

CS[C@@H]1CCCN[C@@H]1OC(=O)[C@H]1CC[C@H](S(C)(=O)=O)CC1:

| conformer | shape | ΔE (kcal/mol) |
| --- | --- | --- |
| 1 | C1-S2-C3-C4 41°; N7-C8-O9-C10 73°; C8-O9-C10-O11 -5°; O9-C10-C12-C13 154°; C14-C15-S16-C17 175°; S2 on C3 equatorial; O9 on C8 axial; C10 on C12 equatorial; S16 on C15 equatorial | 0.00 |
| 2 | C1-S2-C3-C4 -81°; N7-C8-O9-C10 72°; C8-O9-C10-O11 -1°; O9-C10-C12-C13 115°; C14-C15-S16-C17 175°; S2 on C3 equatorial; O9 on C8 axial; C10 on C12 equatorial; S16 on C15 equatorial | 0.23 |
| 3 | C1-S2-C3-C4 -170°; N7-C8-O9-C10 73°; C8-O9-C10-O11 -3°; O9-C10-C12-C13 157°; C14-C15-S16-C17 -65°; S2 on C3 equatorial; O9 on C8 axial; C10 on C12 equatorial; S16 on C15 equatorial | 0.33 |
| 4 | C1-S2-C3-C4 -156°; N7-C8-O9-C10 157°; C8-O9-C10-O11 1°; O9-C10-C12-C13 105°; C14-C15-S16-C17 64°; S2 on C3 axial; O9 on C8 equatorial; C10 on C12 equatorial; S16 on C15 equatorial | 3.66 |
| 5 | C1-S2-C3-C4 -151°; N7-C8-O9-C10 156°; C8-O9-C10-O11 4°; O9-C10-C12-C13 -134°; C14-C15-S16-C17 173°; S2 on C3 axial; O9 on C8 equatorial; C10 on C12 equatorial; S16 on C15 equatorial | 4.60 |

CS[C@@H]1CCCN[C@H]1OC(=O)[C@H]1CC[C@H](S(C)(=O)=O)CC1:

| conformer | shape | ΔE (kcal/mol) |
| --- | --- | --- |
| 1 | C1-S2-C3-C4 54°; N7-C8-O9-C10 -73°; C8-O9-C10-O11 4°; O9-C10-C12-C13 73°; C14-C15-S16-C17 174° | 0.00 |
| 2 | C1-S2-C3-C4 61°; N7-C8-O9-C10 -128°; C8-O9-C10-O11 -3°; O9-C10-C12-C13 35°; C14-C15-S16-C17 56° | 1.64 |
| 3 | C1-S2-C3-C4 -152°; N7-C8-O9-C10 -155°; C8-O9-C10-O11 -2°; O9-C10-C12-C13 158°; C14-C15-S16-C17 165° | 2.66 |
| 4 | C1-S2-C3-C4 58°; N7-C8-O9-C10 -159°; C8-O9-C10-O11 1°; O9-C10-C12-C13 82°; C14-C15-S16-C17 178° | 3.46 |
| 5 | C1-S2-C3-C4 -75°; N7-C8-O9-C10 -121°; C8-O9-C10-O11 -2°; O9-C10-C12-C13 167°; C14-C15-S16-C17 67° | 5.01 |

CO/C(C[S@@](C)=O)=N\Cc1ccc(N)cc1:

| conformer | shape | ΔE (kcal/mol) |
| --- | --- | --- |
| 1 | C1-O2-C3-C4 -20°; O2-C3-C4-S5 -75°; C3-C4-S5-C6 -40°; C3-N8-C9-C10 89°; N8-C9-C10-C11 77° | 0.00 |
| 2 | C1-O2-C3-C4 -13°; O2-C3-C4-S5 -80°; C3-C4-S5-C6 -47°; C3-N8-C9-C10 -83°; N8-C9-C10-C11 105° | 1.61 |
| 3 | C1-O2-C3-C4 10°; O2-C3-C4-S5 79°; C3-C4-S5-C6 79°; C3-N8-C9-C10 80°; N8-C9-C10-C11 66° | 2.59 |
| 4 | C1-O2-C3-C4 4°; O2-C3-C4-S5 82°; C3-C4-S5-C6 76°; C3-N8-C9-C10 -176°; N8-C9-C10-C11 -172° | 2.71 |
| 5 | C1-O2-C3-C4 -3°; O2-C3-C4-S5 -174°; C3-C4-S5-C6 71°; C3-N8-C9-C10 92°; N8-C9-C10-C11 73° | 2.87 |

C1CS[C@@H]2NCC[C@@H]2CN1:

| conformer | shape | ΔE (kcal/mol) |
| --- | --- | --- |
| 1 | differs in other angles | 0.00 |
| 2 | differs in other angles | 0.29 |
| 3 | differs in other angles | 4.16 |